# Calculated geometry of CP(C)c1cccc(NCc2cccnc2)c1, C14H17N2P (isolated molecules, Å, at the energy minimum)

34
CP(C)c1cccc(NCc2cccnc2)c1 C14H17N2P
C -0.086 -1.283 4.082
C 1.661 -0.834 -2.749
C -0.936 -0.432 0.123
H -0.922 -1.283 -2.527
C 2.449 1.650 -2.023
H -1.025 -1.695 4.449
P 0.151 -1.704 2.313
H -0.068 -0.207 4.258
H -3.570 1.619 -0.445
C -2.874 0.993 0.099
H 0.722 -1.748 4.647
C 1.684 -0.735 1.994
C -2.113 0.020 2.176
C -3.018 0.806 1.461
H 0.353 2.169 -1.970
N 2.972 -0.613 -2.623
C -1.062 -0.601 1.507
H 1.913 -0.741 0.929
H 2.514 -1.208 2.518
H 2.810 2.623 -1.725
N -1.667 0.614 -1.954
H -2.526 0.852 -2.417
H 1.376 -1.844 -3.023
H 4.412 0.781 -2.169
C -0.780 -0.216 -2.740
H -0.127 -0.932 -0.393
H -3.838 1.284 1.979
C -1.820 0.375 -0.589
C 1.090 1.402 -2.163
H -2.239 -0.098 3.242
H -1.041 -0.063 -3.787
C 0.678 0.131 -2.543
H 1.582 0.298 2.330
C 3.347 0.618 -2.268

Rotational constants (GHz): 0.592, 0.306, 0.228